Heats of reaction (calculated, gas phase, 298.15 K, from a machine-learned potential, ±3 kJ/mol)

reaction: type | heat of reaction (kJ/mol)
- CC(=O)c1csc(C(F)(F)F)n1 + hydroxylamine, NO ⇌ CC(=NO)c1csc(C(F)(F)F)n1 + water, O: oxime formation | -46
- CC(=O)c1csc(C(F)(F)F)n1 + hydrogen, [H][H] ⇌ CC(O)c1csc(C(F)(F)F)n1: hydrogenation of the C=O bond | -57
- CC(=O)c1csc(C(F)(F)F)n1 + chlorine, ClCl ⇌ O=C(CCl)c1csc(C(F)(F)F)n1 + hydrogen chloride, Cl: chlorination of a saturated carbon | -99
- CC(=O)c1csc(C(F)(F)F)n1 + nitric acid, O[N+](=O)[O-] ⇌ CC(=O)c1nc(C(F)(F)F)sc1[N+](=O)[O-] + water, O: nitration of the aromatic ring with nitric acid | -63
- C=CCSCNC(C)=O + bromine, BrBr ⇌ CC(=O)NCSCC(Br)CBr: addition of bromine to the C=C bond | -113
- C=CCSCNC(C)=O + water, O ⇌ C=CCSCN + acetic acid, CC(=O)O: hydrolysis of the C(=O)-N bond | 23
- C=CCSCNC(C)=O + water, O ⇌ CC(=O)NCSCCCO: addition of water to the C=C bond | -36
- FCOCCl + chlorine, ClCl ⇌ FCOC(Cl)Cl + hydrogen chloride, Cl: chlorination of a saturated carbon | -106
- FCOCCl + water, O ⇌ OCOCF + hydrogen chloride, Cl: exchange of chlorine for hydroxyl | 1
- FCOCCl + chlorine, ClCl ⇌ FC(Cl)OCCl + hydrogen chloride, Cl: chlorination of a saturated carbon | -121